Heats of reaction (computed, isolated molecules, 298.15 K, from a machine-learned potential, ±0.7 kcal/mol):

reaction: type; reaction enthalpy (kcal/mol); ΔG (kcal/mol); log10 K
CCC1COC(C(C)O)C1 -> C=CC1CC(CC)CO1 + O: reverse of the addition of water to the C=C bond; 15.2; 3.6; -2.6
Cc1ncc(-c2ccccc2)cn1 + FC(F)F -> FC(F)(F)c1ncc(-c2ccccc2)cn1 + C: reverse of the exchange of groups with methane; 1.1; 3.7; -2.7